# Enthalpies of isomers (computed, isolated molecules, 298.15 K, machine-learned potential, ±1.3 kJ/mol)

## C6H7Cl

isomer	enthalpy above the lowest of these (kJ/mol)
C=CC1=C[C@H](Cl)C1	0
Cl[C@H]1C=C1C1CC1	125
C=C(C)C=C=CCl	26

## C6H10FN2P

isomer	enthalpy above the lowest of these (kJ/mol)
CP(C)c1cc(CF)n[nH]1	0
CP(C)c1cc(CF)[nH]n1	9

## C12H17N2O2P

isomer	enthalpy above the lowest of these (kJ/mol)
C=C(N)c1cccc2c1[C@H](OP(C)C)[C@@H](O)N2	7
C=C(N)c1cccc2c1[C@H](OP(C)C)[C@H](O)N2	0

## C13H19NO3

isomer	enthalpy above the lowest of these (kJ/mol)
NC[C@@H]1C[C@@H]([C@H](O)Oc2ccccc2CO)C1	10
NC[C@@H]1C[C@H]([C@H](O)Oc2ccccc2CO)C1	0